Reaction thermochemistry, calculated (isolated molecules, 298.15 K, ±0.6 kcal/mol)

reaction: ΔH (kcal/mol)
C=CCC(C)N(C)C + chlorine (ClCl) ⇌ C=CC(Cl)C(C)N(C)C + hydrogen chloride (Cl): -29.9
C=CCC(C)N(C)C + hydrogen bromide (Br) ⇌ CC(CCCBr)N(C)C: -18.4
C=CCC(C)N(C)C + hydrogen bromide (Br) ⇌ CC(Br)CC(C)N(C)C: -21.1
C=CCC(C)N(C)C + chlorine (ClCl) ⇌ C=CCC(CCl)N(C)C + hydrogen chloride (Cl): -27.7
C=CCC(C)N(C)C + water (O) ⇌ CC(CCCO)N(C)C: -11.4
C=CCC(C)N(C)C + hydrogen chloride (Cl) ⇌ CC(CCCCl)N(C)C: -15.4
C=CCC(C)N(C)C + bromine (BrBr) ⇌ CC(CC(Br)CBr)N(C)C: -30.8
C=CCC(C)N(C)C + water (O) ⇌ CC(O)CC(C)N(C)C: -15.3
CC#CC1CCN1 + hydrogen ([H][H]) ⇌ CC=CC1CCN1: -40.3
CC#CC1CCN1 + methane (C) ⇌ propyne (C#CC) + CC1CCN1: 4.0
CC#CC1CCN1 + methane (C) ⇌ C#CC1CCN1 + ethane (CC): 6.9
CC#CC1CCN1 + chlorine (ClCl) ⇌ CC#CC1CC(Cl)N1 + hydrogen chloride (Cl): -34.1
CC#CC1CCN1 + chlorine (ClCl) ⇌ ClCC#CC1CCN1 + hydrogen chloride (Cl): -24.3
CP(C)C1CNC1=O + chlorine (ClCl) ⇌ CP(CCl)C1CNC1=O + hydrogen chloride (Cl): -26.2
CP(C)C1CNC1=O + chlorine (ClCl) ⇌ CP(C)C1(Cl)CNC1=O + hydrogen chloride (Cl): -27.7